## Heats of reaction, computed (gas phase, 298.15 K, ±2 to 4 kJ/mol)

reaction	reaction enthalpy (kJ/mol)	ΔG (kJ/mol)
NC(=O)c1cnc(C=O)nc1 + nitric acid (O[N+](=O)[O-]) -> NC(=O)c1cnc(C=O)nc1[N+](=O)[O-] + water (O)	-96	-89
O=C(Cc1ncsn1)n1ncnn1 + chlorine (ClCl) -> O=C(C(Cl)c1ncsn1)n1ncnn1 + hydrogen chloride (Cl)	-92	-89
CC(=O)CC(N)Cc1ccccc1 + chlorine (ClCl) -> NC(CC(=O)CCl)Cc1ccccc1 + hydrogen chloride (Cl)	-101	-96
[N-]=[N+]=NC(=O)COC(F)(F)F -> O=C=NCOC(F)(F)F + nitrogen (N#N)	-243	-289
CC(=O)NC(C)Br + ammonia (N) -> CC(=O)NC(C)N + hydrogen bromide (Br)	11	13
CC(C)COC(=O)c1cccc([N+](=O)[O-])c1 + nitric acid (O[N+](=O)[O-]) -> CC(C)COC(=O)c1cc([N+](=O)[O-])cc([N+](=O)[O-])c1 + water (O)	-111	-104
CC(=O)C1CCCC(Br)N1 + water (O) -> CC(O)(O)C1CCCC(Br)N1	-33	18
CCC(N)=O + chlorine (ClCl) -> CC(Cl)C(N)=O + hydrogen chloride (Cl)	-125	-119
COC(=O)C(O)C(=O)OCc1ccccc1 + water (O) -> COC(=O)C(O)C(=O)O + benzyl alcohol (OCc1ccccc1)	20	10
N#CCNC(=O)C(N)CO -> C=C(N)C(=O)NCC#N + water (O)	27	-21
O=c1cc(C2CCC2)cc[nH]1 + hydrogen ([H][H]) -> CCCCc1cc[nH]c(=O)c1	-142	-112
CC(CN)CCC(=O)O + chlorine (ClCl) -> CC(CN)CC(Cl)C(=O)O + hydrogen chloride (Cl)	-111	-111